# Calculated enthalpies of isomers (isolated molecules, 298.15 K)

## C9H12O2 (±0.9 kJ/mol)

isomer: relative enthalpy (kJ/mol)
C#C[C@@H](C=C)O/C=C\CCO: 1
C#C[C@@H](C=C)O/C=C/CCO: 0

## C14H24FNO5SSi (±1.4 kJ/mol)

COC(=O)[C@@H]1[C@@H]2C[C@@H](OC)[C@@](F)([Si](C)(C)[C@H](SC)[N+](=O)[O-])C[C@@H]21: 0
COC(=O)[C@@H]1[C@@H]2C[C@H](OC)[C@@](F)([Si](C)(C)[C@H](SC)[N+](=O)[O-])C[C@H]21: 116

## C7H10O2S2 (±0.9 kJ/mol)

C#C[C@@H]1CS[C@H](S(C)(=O)=O)C1: 4
C#C[C@@H]1CS[C@@H](S(C)(=O)=O)C1: 0

## C13H13NO2 (±3 kJ/mol)

O=[N+]([O-])c1ccc(C2=C[C@@H](C3CC3)C2)cc1: 563
O=C(O)C[C@H]1C=C[C@H](c2ccncc2)C=C1: 142
Cc1ccc(/C=C/C=C/C=C/[N+](=O)[O-])cc1: 466
CC#CCOCOCc1ccc(C#N)cc1: 363
COc1ccc(CC(=N)c2ccco2)cc1: 232
CC(=O)Oc1cccc2cc(C3CC3)[nH]c12: 140
CC(=O)Nc1cocc1Cc1ccccc1: 119
CC(=O)Oc1ccc(-c2ccc(C)cc2)[nH]1: 81
CC(C)c1ccc2ccc(C(=O)O)nc2c1: 0

## C9H14O5S (±1 kJ/mol)

C=C[C@@H](OC/C=C/CC(=O)O)S(C)(=O)=O: 0
C=C[C@@H](OC/C=C\CC(=O)O)S(C)(=O)=O: 7

## C9H14BNO5 (±1.1 kJ/mol)

C=CC(=O)[C@@H]1C[C@@](/C=N\O)(B(O)O)CCO1: 0
C=CC(=O)[C@@H]1C[C@@](/C=N/O)(B(O)O)CCO1: 13
C=CC(=O)[C@@H]1C[C@](/C=N/O)(B(O)O)CCO1: 12
C=CC(=O)[C@@H]1C[C@](/C=N\O)(B(O)O)CCO1: 5

## C8H16S2 (±1.9 kJ/mol)

C=CCSSCC(C)(C)C: 41
CS[C@H]1CC[C@H](SC)CC1: 0
CS[C@@H]1CCCC[C@H]1SC: 7
CS[C@@H]1CCC[C@H](SC)C1: 0

## C10H15NO2 (±1 kJ/mol)

C=C[C@@H](CC(C)=O)N/C=C\C(C)=O: 0
C=C[C@@H](CC(C)=O)N/C=C/C(C)=O: 16